Bond dissociation enthalpies, calculated (gas phase, 298.15 K, some bonds left out, ±2 kJ/mol)

N#CCC=CCC(=O)OO:

| bond | radicals formed | bond dissociation enthalpy (kJ/mol) |
| --- | --- | --- |
| O-O | N#CCC=CCC([O])=O + hydroxyl radical ([OH]) | 192.3 |
| C-H | N#C[CH]C=CCC(=O)OO + hydrogen atom ([H]) | 342.6 |
| C-H | N#CCC=C[CH]C(=O)OO + hydrogen atom ([H]) | 343.6 |
| C-O | N#CCC=CC[C]=O + [O]O | 343.7 |
| C-C | [CH2]C#N + [CH]=CCC(=O)OO | 392.5 |
| C-C | [CH]=CCC#N + [CH2]C(=O)OO | 407.6 |
| O-H | N#CCC=CCC(=O)O[O] + hydrogen atom ([H]) | 407.6 |
| C-C | [C]#N + [CH2]C=CCC(=O)OO | 440.0 |
| C-H | N#CC[C]=CCC(=O)OO + hydrogen atom ([H]) | 463.5 |
| C-H | N#CCC=[C]CC(=O)OO + hydrogen atom ([H]) | 465.6 |

cyclopropylbenzene (c1ccc(C2CC2)cc1):

| bond | radicals formed | bond dissociation enthalpy (kJ/mol) |
| --- | --- | --- |
| C-H | c1ccc([C]2CC2)cc1 + hydrogen atom ([H]) | 408.5 |
| C-H | [CH]1CC1c1ccccc1 + hydrogen atom ([H]) | 452.6 |
| C-H | [c]1ccccc1C1CC1 + hydrogen atom ([H]) | 468.6 |
| C-C | phenyl radical ([c]1ccccc1) + [CH]1CC1 | 470.2 |
| C-H | [c]1cccc(C2CC2)c1 + hydrogen atom ([H]) | 470.3 |
| C-H | [c]1ccc(C2CC2)cc1 + hydrogen atom ([H]) | 473.0 |